## Vibrations, computed (isolated molecules, harmonic)

### N#Cn1nc(CBr)nc1[C@@H](Br)CCO, C7H8Br2N4O

Vibrational wavenumbers, cm⁻¹: 20, 31, 38, 59, 81, 94, 134, 140, 166, 190, 260, 266, 286, 340, 353, 413, 479, 494, 576, 602, 618, 656, 703, 743, 782, 823, 888, 900, 926, 1032, 1076, 1089, 1108, 1142, 1154, 1171, 1220, 1250, 1255, 1275, 1311, 1365, 1378, 1390, 1448, 1454, 1473, 1479, 1538, 1551, 1588, 2314, 3031, 3069, 3081, 3124, 3126, 3140, 3200, 3862
Zero-point energy: 411.3 kJ/mol
Entropy at 298.15 K (vibrations below 60 cm^-1 counted as 60): 528.0 J/(mol K)
Rotational constants (GHz): 0.589, 0.193, 0.181

### N#Cn1nc(CCC(F)F)nc1NO, C6H7F2N5O

Vibrational wavenumbers, cm⁻¹: 18, 37, 54, 89, 109, 132, 149, 185, 236, 274, 334, 371, 400, 455, 465, 479, 498, 565, 591, 600, 646, 725, 758, 793, 840, 872, 962, 997, 1037, 1066, 1105, 1118, 1145, 1157, 1210, 1270, 1306, 1348, 1361, 1381, 1402, 1405, 1430, 1453, 1484, 1486, 1508, 1588, 1621, 2314, 3067, 3074, 3090, 3126, 3136, 3546, 3801
Zero-point energy: 392.8 kJ/mol
Entropy at 298.15 K (vibrations below 60 cm^-1 counted as 60): 483.2 J/(mol K)
Rotational constants (GHz): 1.377, 0.333, 0.309

### N#Cn1nc(Cl)nc1/C(=C/CCO)[C@@H](N)c1cc(N)c[nH]1, C12H14ClN7O

Vibrational wavenumbers, cm⁻¹: 11, 23, 33, 40, 52, 73, 91, 107, 123, 135, 142, 152, 171, 211, 224, 252, 254, 280, 301, 316, 338, 359, 378, 393, 453, 472, 482, 496, 539, 546, 575, 613, 627, 650, 679, 694, 696, 704, 731, 750, 765, 800, 805, 828, 914, 928, 983, 996, 1004, 1024, 1033, 1050, 1085, 1098, 1105, 1117, 1128, 1184, 1192, 1211, 1238, 1243, 1281, 1292, 1310, 1319, 1322, 1328, 1348, 1371, 1407, 1417, 1458, 1470, 1490, 1496, 1504, 1532, 1550, 1557, 1638, 1666, 1669, 1709, 2311, 3008, 3048, 3060, 3073, 3121, 3140, 3226, 3266, 3484, 3544, 3578, 3638, 3669, 3859
Zero-point energy: 706.1 kJ/mol
Entropy at 298.15 K (vibrations below 60 cm^-1 counted as 60): 630.7 J/(mol K)
Rotational constants (GHz): 0.313, 0.216, 0.176

### N#Cn1nc(Cl)nc1/C(=C\CCO)[C@@H](N)c1cc(N)c[nH]1, C12H14ClN7O

Vibrational wavenumbers, cm⁻¹: 20, 25, 48, 54, 63, 79, 97, 107, 120, 131, 145, 152, 168, 176, 224, 228, 252, 260, 290, 322, 339, 350, 370, 393, 443, 449, 480, 504, 546, 571, 598, 618, 635, 652, 693, 701, 710, 721, 734, 762, 774, 783, 813, 854, 914, 924, 929, 979, 1003, 1012, 1045, 1069, 1088, 1096, 1112, 1116, 1144, 1164, 1180, 1208, 1240, 1255, 1272, 1308, 1316, 1321, 1332, 1351, 1359, 1375, 1384, 1396, 1452, 1472, 1476, 1494, 1505, 1531, 1558, 1563, 1640, 1650, 1666, 1711, 2314, 3015, 3016, 3040, 3062, 3096, 3166, 3238, 3261, 3492, 3535, 3564, 3587, 3627, 3861
Zero-point energy: 705.4 kJ/mol
Entropy at 298.15 K (vibrations below 60 cm^-1 counted as 60): 633.0 J/(mol K)
Rotational constants (GHz): 0.295, 0.215, 0.153

### N#Cn1nc([N+](=O)[O-])c(S)c1NN, C4H4N6O2S

Vibrational wavenumbers, cm⁻¹: 48, 65, 87, 118, 139, 166, 174, 210, 238, 253, 316, 355, 374, 422, 448, 479, 501, 604, 658, 700, 714, 748, 774, 780, 872, 945, 974, 1087, 1133, 1195, 1294, 1328, 1358, 1407, 1454, 1492, 1548, 1606, 1632, 1696, 2318, 2701, 3495, 3518, 3606
Zero-point energy: 275.3 kJ/mol
Entropy at 298.15 K (vibrations below 60 cm^-1 counted as 60): 467.1 J/(mol K)
Rotational constants (GHz): 1.061, 0.575, 0.384

### N#Cn1ncnn1, C2HN5

Vibrational wavenumbers, cm⁻¹: 146, 184, 464, 539, 631, 664, 708, 904, 975, 1026, 1127, 1148, 1280, 1310, 1392, 1495, 2324, 3303
Zero-point energy: 117.3 kJ/mol
Entropy at 298.15 K (vibrations below 60 cm^-1 counted as 60): 309.4 J/(mol K)
Rotational constants (GHz): 10.239, 2.227, 1.829